Calculated heats of reaction (gas phase, 298.15 K, ±0.04 eV)

{"reaction": "CC(=O)Nc1nccc(C(=O)OCF)n1 + chlorine (ClCl) -> CC(=O)Nc1ncc(Cl)c(C(=O)OCF)n1 + hydrogen chloride (Cl)", "type": "chlorination of the aromatic ring", "reaction_enthalpy_ev": -0.982, "delta_g_ev": -0.955}
{"reaction": "CC(=O)Nc1nccc(C(=O)OCF)n1 + water (O) -> CC(=O)Nc1nccc(C(=O)O)n1 + OCF", "type": "hydrolysis of the C(=O)-O bond", "reaction_enthalpy_ev": -0.091, "delta_g_ev": -0.142}
{"reaction": "CC(=O)Nc1nccc(C(=O)OCF)n1 + chlorine (ClCl) -> CC(=O)Nc1nc(Cl)cc(C(=O)OCF)n1 + hydrogen chloride (Cl)", "type": "chlorination of the aromatic ring", "reaction_enthalpy_ev": -1.284, "delta_g_ev": -1.256}